Calculated conformers (gas phase, atoms numbered as in the SMILES, hydrogens last, from a machine-learned potential, ±0.4 kJ/mol)

**CC(C)NC(=O)[C@@H]1CCCN[C@H]1OC(F)(F)F**

conformer,shape,relative energy (kJ/mol)
1,C1-C2-N4-C5 122°; C2-N4-C5-O6 2°; N4-C5-C7-C8 99°; N11-C12-O13-C14 -169°; C12-O13-C14-F15 37°; C5 on C7 axial; O13 on C12 axial; hydrogen bond N4-H···N11 2.09 Å,0.00
2,C1-C2-N4-C5 77°; C2-N4-C5-O6 1°; N4-C5-C7-C8 -177°; N11-C12-O13-C14 -96°; C12-O13-C14-F15 175°; C5 on C7 axial; O13 on C12 axial,1.18
3,C1-C2-N4-C5 -84°; C2-N4-C5-O6 8°; N4-C5-C7-C8 -146°; N11-C12-O13-C14 -103°; C12-O13-C14-F15 57°; C5 on C7 equatorial; O13 on C12 equatorial,8.39
4,C1-C2-N4-C5 79°; C2-N4-C5-O6 -157°; N4-C5-C7-C8 -171°; N11-C12-O13-C14 -95°; C12-O13-C14-F15 175°; C5 on C7 axial; O13 on C12 axial,11.65
5,C1-C2-N4-C5 -161°; C2-N4-C5-O6 5°; N4-C5-C7-C8 -155°; N11-C12-O13-C14 -136°; C12-O13-C14-F15 -59°,17.41

**N#Cc1ccc([C@@H]2CC[C@@H]2C2CCC2)cc1**

conformer,shape,relative energy (kJ/mol)
1,C5-C6-C7-C8 14°; C9-C10-C11-C12 -178°,0.00
2,C5-C6-C7-C8 -161°; C9-C10-C11-C12 74°,2.71
3,C5-C6-C7-C8 -10°; C9-C10-C11-C12 69°,3.49
4,C5-C6-C7-C8 15°; C9-C10-C11-C12 -41°,4.53
5,C5-C6-C7-C8 177°; C9-C10-C11-C12 -174°,13.33

**N#Cc1ccc([C@@H]2CC[C@H]2C2CCC2)cc1**

conformer,shape,relative energy (kJ/mol)
1,C5-C6-C7-C8 -131°; C9-C10-C11-C12 178°,0.00
2,C5-C6-C7-C8 -131°; C9-C10-C11-C12 -54°,1.69
3,C5-C6-C7-C8 51°; C9-C10-C11-C12 -79°,1.76
4,C5-C6-C7-C8 57°; C9-C10-C11-C12 66°,3.49
5,C5-C6-C7-C8 49°; C9-C10-C11-C12 38°,5.05

**C=C[C@@H](N/C=C/C(=O)OC)C(C)C**

conformer,shape,relative energy (kJ/mol)
1,C1-C2-C3-N4 -3°; C2-C3-N4-C5 -79°; C3-N4-C5-C6 -1°; C5-C6-C7-O8 -1°; C6-C7-O9-C10 180°,0.00
2,C1-C2-C3-N4 117°; C2-C3-N4-C5 -73°; C3-N4-C5-C6 -8°; C5-C6-C7-O8 0°; C6-C7-O9-C10 180°,0.92
3,C1-C2-C3-N4 4°; C2-C3-N4-C5 -84°; C3-N4-C5-C6 163°; C5-C6-C7-O8 0°; C6-C7-O9-C10 -180°,2.71
4,C1-C2-C3-N4 -3°; C2-C3-N4-C5 -78°; C3-N4-C5-C6 -1°; C5-C6-C7-O8 180°; C6-C7-O9-C10 -180°,4.17

**C=C[C@@H](N/C=C\C(=O)OC)C(C)C**

conformer,shape,relative energy (kJ/mol)
1,C1-C2-C3-N4 117°; C2-C3-N4-C5 -76°; C3-N4-C5-C6 173°; C5-C6-C7-O8 0°; C6-C7-O9-C10 180°; hydrogen bond N4-H···O8 1.96 Å,0.00
2,C1-C2-C3-N4 5°; C2-C3-N4-C5 -141°; C3-N4-C5-C6 -170°; C5-C6-C7-O8 -1°; C6-C7-O9-C10 -180°; hydrogen bond N4-H···O8 1.94 Å,0.76
3,C1-C2-C3-N4 125°; C2-C3-N4-C5 -90°; C3-N4-C5-C6 170°; C5-C6-C7-O8 1°; C6-C7-O9-C10 179°; hydrogen bond N4-H···O8 1.94 Å,1.74
4,C1-C2-C3-N4 -138°; C2-C3-N4-C5 -134°; C3-N4-C5-C6 -169°; C5-C6-C7-O8 0°; C6-C7-O9-C10 -179°; hydrogen bond N4-H···O8 1.95 Å,3.49
5,C1-C2-C3-N4 -3°; C2-C3-N4-C5 75°; C3-N4-C5-C6 -171°; C5-C6-C7-O8 -1°; C6-C7-O9-C10 -180°; hydrogen bond N4-H···O8 1.96 Å,5.87

**CO[C@@H]1COC1=O**

conformer,shape,relative energy (kJ/mol)
1,C1-O2-C3-C4 174°,0.00
2,C1-O2-C3-C4 60°,3.61
3,C1-O2-C3-C4 -84°,6.54